Geometry, calculated (isolated molecules, Å, at the energy minimum)

16
C5H9NSi
C -1.8023 0.1082 -1.1562
H -0.9796 -0.2460 1.6367
H 3.0708 0.7257 0.2212
H -2.1534 -1.8271 -0.3572
C 0.2460 1.1758 -0.4846
H 2.2385 -0.1419 2.3197
C -1.5812 -0.9116 -0.3136
Si 2.1739 -0.2607 0.8469
H 1.0109 1.9349 -0.5784
H -2.5736 0.0433 -1.9110
N 0.5844 0.0570 0.2592
C -0.5412 -0.7414 0.7577
H -0.1614 -1.7091 1.0882
H -1.1646 2.1548 -1.7026
H 2.5727 -1.6369 0.4958
C -0.9400 1.2750 -1.1218
SMILES: [SiH3]N1C=CC=CC1

28
C11H11N5O
N -0.0319 -0.4715 0.5356
N 2.7357 -2.6265 -1.7792
C 0.8643 -1.1592 -0.3126
C 1.1391 -2.4873 -0.0135
N 1.4055 0.8029 -1.6488
H -0.0465 -0.7415 1.5096
H 1.8226 0.8710 -3.7404
H 0.6185 -2.9717 0.8018
C -1.0395 0.3544 0.1837
C -2.9018 1.7209 1.1423
H -2.1717 0.3222 4.5374
N -3.6692 2.1487 2.1450
H -3.0935 2.1045 0.1511
C 2.0773 -3.1807 -0.7610
O -1.2955 0.7297 -0.9522
C 2.0847 1.3642 -2.7989
H 3.1642 1.3037 -2.6687
H 2.3026 -4.2151 -0.5410
C 2.4650 -1.3552 -2.0669
C -3.3973 1.6426 3.3480
N -1.6043 0.3006 2.5535
C 1.5528 -0.5426 -1.3718
H 1.8139 2.4139 -2.8696
H -4.0113 1.9781 4.1725
C -1.8734 0.8051 1.3482
H 3.0215 -0.9357 -2.8930
C -2.3740 0.7226 3.5537
H 0.4421 1.1018 -1.5651
SMILES: CNc1cnccc1NC(=O)c1cnccn1

24
C8H12N2O2
H -2.5183 0.5057 -1.6804
C -2.2898 0.5480 3.4920
O -0.2160 -0.2553 2.6189
H 3.1718 0.7940 -2.5736
C -1.5670 0.1210 -1.3557
C 0.5262 -0.7379 -1.3348
C -1.3408 0.1616 2.3876
H -0.4608 -0.3605 -3.2428
H 3.8341 1.2591 -0.9894
H -2.7638 0.6476 1.0116
C -1.1497 -0.0211 -0.0537
H -1.7577 1.1807 4.1969
H 0.6241 -0.6854 0.8119
H -2.5942 -0.3556 4.0169
N 0.1051 -0.5454 -0.0410
C 1.8822 -1.2790 -1.6238
H -3.1764 1.0664 3.1341
O 2.9197 -0.5374 -1.0055
N -1.8320 0.2935 1.1248
H 2.0188 -1.3049 -2.7103
C -0.4887 -0.3332 -2.1669
C 2.9968 0.7855 -1.4930
H 2.0818 1.3449 -1.2840
H 1.9948 -2.2924 -1.2396
SMILES: COCc1ccc(NC(C)=O)[nH]1

25
C8H11ClN2OS2
H 3.9424 0.2731 0.9244
N -2.0552 1.0301 -0.6997
H 1.2965 -1.1558 -2.1772
H -2.0129 1.3191 3.4240
C -1.0531 0.8709 3.6602
H -0.0383 -2.7354 -3.5255
S 0.2503 1.4905 2.5732
N -1.4323 0.0692 -1.3842
H 2.8912 1.2320 -0.1305
H -1.1021 -0.2125 3.6008
H -1.4999 -2.2933 -2.6414
C -0.2857 -0.4427 -0.9538
C 0.3203 -0.0106 0.2514
C -0.5350 -1.9233 -2.9978
H -1.2694 -0.2351 -3.4940
Cl -2.4299 2.7015 1.2061
O -0.7092 -0.8826 -3.9354
C -1.5414 1.4407 0.4374
H 2.7140 1.3301 1.6479
S 1.8440 -0.7496 0.7464
C 0.3297 -1.5126 -1.8162
C 2.9422 0.6839 0.8061
C -0.3542 0.9372 1.0139
H 0.5411 -2.3894 -1.1998
H -0.7534 1.1647 4.6636
SMILES: CSc1c(Cl)nnc(CCO)c1SC

21
C7H10N2OS
H -1.2537 -0.3458 0.7674
H -0.0328 -1.5398 -3.4166
C -0.4608 0.0273 1.4227
H -0.8599 1.1712 3.9251
C 0.2587 0.3809 -1.3860
O 2.2490 -0.0087 -3.0412
C 1.0910 -0.1247 -0.4676
C -0.6022 1.5006 1.4661
N -0.7011 2.6519 1.5058
H -1.2297 -0.2317 -3.7052
H -0.5811 -1.6700 2.7850
H 2.0936 -0.3903 -0.7807
C -0.1989 -0.5537 -3.8445
H -0.9216 -0.4280 4.8539
N 0.7953 -0.3970 0.8518
H 0.0576 -0.5417 -4.9012
C -0.6298 -0.5887 2.7856
C -0.8106 0.0909 3.9137
H -0.7388 0.7540 -1.2001
S 0.8996 0.6061 -3.0198
H 1.5763 -0.3630 1.4858
SMILES: C=C[C@@H](C#N)N/C=C/[S@](C)=O

17
C5H6F3NO2
C -0.1941 -1.0133 0.1110
C -0.3512 1.4132 0.8196
O -0.6020 1.0809 1.9535
C -0.8431 2.0082 -2.0149
O 1.1436 -1.1046 0.6318
N -0.5877 0.6615 -1.5379
C -0.3866 0.4152 -0.3060
H -0.0442 2.2744 -2.7047
H -0.3032 -1.6605 -0.7540
H -1.7646 1.9792 -2.5925
H -0.0795 2.4500 0.5814
C 1.3909 -2.2070 1.3511
H -0.9049 -1.2766 0.8930
F 0.6298 -2.2897 2.4448
H -0.9362 2.7795 -1.2517
F 1.1767 -3.3278 0.6513
F 2.6564 -2.1826 1.7241
SMILES: C/N=C(\C=O)COC(F)(F)F